Distorted molecules, computed positions (Å) and forces (kcal/mol/Å, ±0.2). Atoms in the order of the SMILES, hydrogens last

## C=C(C)C(=O)CCC(=O)C(=O)O

Energy above the relaxed shape: 5.5 kcal/mol

atom x y z Fx Fy Fz
C1 2.162 1.368 -1.571 0.5 -0.4 0.6
C2 0.833 1.384 -1.428 -0.8 -0.2 0.5
C3 -0.086 2.103 -2.366 -0.2 0.0 0.1
C4 0.175 0.662 -0.305 0.2 0.4 -0.6
O5 -1.037 0.678 -0.198 -0.2 -0.2 -0.2
C6 1.016 -0.100 0.703 0.3 -0.6 0.2
C7 0.132 -0.703 1.777 -1.0 0.3 0.1
C8 -0.815 -1.712 1.203 -3.9 -2.3 0.1
O9 -0.600 -2.370 0.208 -2.3 -2.1 -1.1
C10 -2.123 -1.970 1.967 -2.7 14.0 22.3
O11 -2.392 -1.430 3.002 9.8 14.0 11.7
O12 -2.946 -2.841 1.447 38.9 -38.6 -89.6
H13 2.638 1.888 -2.390 0.3 0.4 -0.5
H14 2.807 0.838 -0.885 -0.1 0.1 -0.2
H15 -0.782 1.405 -2.827 0.1 0.1 0.0
H16 -0.688 2.833 -1.828 0.1 0.0 0.0
H17 0.481 2.609 -3.144 0.0 0.0 -0.1
H18 1.569 -0.879 0.176 0.0 0.2 0.0
H19 1.749 0.573 1.147 -0.1 -0.1 0.0
H20 -0.447 0.052 2.304 0.1 -0.4 -0.1
H21 0.734 -1.221 2.527 0.1 -0.1 0.1
H22 -2.426 -3.141 0.563 -39.0 15.5 56.7

## benzoic acid (O=C(O)c1ccccc1)

Energy above the relaxed shape: 228.0 kcal/mol

atom x y z Fx Fy Fz
O1 -0.826 -0.261 2.753 -150.6 -295.6 334.0
C2 -0.343 0.407 2.077 48.5 176.6 -344.1
O3 -0.362 1.680 2.213 36.4 79.6 123.8
C4 -0.450 0.053 0.645 153.8 119.8 -42.3
C5 -0.475 -1.233 0.285 131.8 240.9 -284.3
C6 -0.044 -1.544 -1.089 11.1 110.4 48.3
C7 0.539 -0.522 -1.943 -65.6 -303.4 -107.7
C8 0.733 0.636 -1.557 46.4 286.1 19.8
C9 0.485 1.192 -0.247 -106.3 -511.0 -125.1
H10 -0.472 1.559 3.266 0.9 46.6 -59.8
H11 -0.753 -1.929 0.700 -121.6 -280.2 196.2
H12 -0.101 -2.508 -1.357 -4.9 -74.5 -29.9
H13 0.696 -0.972 -3.199 -5.3 40.2 93.6
H14 1.017 1.319 -2.529 -3.5 -20.8 68.1
H15 0.543 2.004 -0.028 29.0 385.4 109.2

## C=C/C=C(\C=C)C(=O)c1ccco1

Energy above the relaxed shape: 89.0 kcal/mol

atom x y z Fx Fy Fz
C1 -0.645 0.912 -3.367 -253.5 -82.6 -266.3
C2 0.049 1.216 -2.490 252.5 54.8 348.3
C3 -0.161 0.626 -1.073 161.5 72.7 34.9
C4 0.802 0.781 0.076 -110.4 -22.7 -92.7
C5 2.092 1.354 0.071 -2.7 46.4 94.6
C6 3.096 1.008 -0.688 54.4 41.8 -41.8
C7 0.245 0.422 1.393 -37.4 -65.4 -59.9
O8 0.521 0.857 2.440 51.8 77.8 88.9
C9 -0.722 -0.669 1.560 -32.2 -69.8 47.2
C10 -1.430 -1.098 2.764 5.6 -3.2 -127.9
C11 -2.209 -2.247 2.285 2.2 -26.0 110.5
C12 -1.705 -2.603 1.112 11.7 -8.1 -57.9
O13 -0.784 -1.710 0.650 -23.0 20.7 -2.0
H14 -0.519 1.431 -4.277 -1.6 -3.4 -32.3
H15 -1.579 0.328 -3.222 18.8 7.2 -7.7
H16 1.015 1.760 -2.586 -22.7 -1.4 0.7
H17 -1.038 0.217 -0.824 -75.0 -35.3 13.7
H18 2.233 2.012 1.075 0.2 -30.2 -59.6
H19 2.921 0.394 -1.567 6.6 -4.1 5.2
H20 4.023 1.671 -0.645 -24.0 -35.1 0.2
H21 -1.513 -0.547 3.633 -3.9 19.2 34.5
H22 -2.735 -2.995 3.032 15.6 43.8 -45.9
H23 -1.970 -3.359 0.368 5.5 3.1 15.4

## CC[C@@H]1C[C@@H]2CCC[C@H]1C2

Energy above the relaxed shape: 22.3 kcal/mol

atom x y z Fx Fy Fz
C1 0.327 -0.239 -3.033 0.3 -0.9 0.0
C2 -0.679 0.023 -1.920 -1.5 0.0 0.5
C3 -0.409 -0.807 -0.673 -3.5 -5.1 -1.0
C4 -1.462 -0.650 0.458 -47.6 -64.8 1.5
C5 -0.656 -0.556 1.771 -3.3 -6.9 0.9
C6 -0.381 0.899 2.156 -0.9 1.0 -0.7
C7 0.206 1.680 0.980 0.4 0.5 -0.3
C8 1.299 0.902 0.241 0.1 0.4 0.1
C9 0.943 -0.573 0.032 0.0 0.4 0.9
C10 0.674 -1.216 1.393 0.3 -0.7 0.1
H11 0.085 0.328 -3.930 -0.1 0.2 0.1
H12 0.340 -1.298 -3.300 -0.1 0.4 0.2
H13 1.336 0.036 -2.726 0.1 0.0 0.0
H14 -0.684 1.086 -1.671 0.1 0.3 0.0
H15 -1.686 -0.210 -2.279 0.4 0.0 0.2
H16 -0.410 -1.858 -0.982 0.6 1.1 0.1
H17 -2.334 -1.765 0.480 60.2 80.0 -1.5
H18 -2.082 0.237 0.307 -4.8 -6.3 0.1
H19 -1.157 -1.066 2.593 0.5 0.6 -0.4
H20 -1.300 1.382 2.495 0.1 -0.1 -0.1
H21 0.316 0.912 2.999 -0.3 -0.6 -0.4
H22 -0.599 1.918 0.282 -0.1 -0.1 -0.2
H23 0.599 2.638 1.323 0.0 0.0 -0.1
H24 2.227 0.940 0.819 -0.1 0.0 0.0
H25 1.510 1.387 -0.714 -0.1 0.0 0.0
H26 1.756 -1.065 -0.505 -0.5 0.0 -0.1
H27 1.463 -1.027 2.124 -0.2 0.2 -0.1
H28 0.556 -2.296 1.287 -0.2 0.2 0.1